**Bond strengths of O=CN1CCCCC1=O (computed, gas phase, 298.15 K, machine-learned potential, ±0.5 kcal/mol)**

{"bond": "C-N", "radicals_formed": "formyl radical, [CH]=O + O=C1CCCC[N]1", "bond_dissociation_enthalpy_kcal_per_mol": 99.3}
{"bond": "C-H", "radicals_formed": "O=CN1C[CH]CCC1=O + hydrogen atom, [H]", "bond_dissociation_enthalpy_kcal_per_mol": 99.1}
{"bond": "C-H", "radicals_formed": "O=CN1CC[CH]CC1=O + hydrogen atom, [H]", "bond_dissociation_enthalpy_kcal_per_mol": 98.1}
{"bond": "C-H", "radicals_formed": "O=[C]N1CCCCC1=O + hydrogen atom, [H]", "bond_dissociation_enthalpy_kcal_per_mol": 97.1}
{"bond": "C-H", "radicals_formed": "O=CN1[CH]CCCC1=O + hydrogen atom, [H]", "bond_dissociation_enthalpy_kcal_per_mol": 93.5}
{"bond": "C-H", "radicals_formed": "O=CN1CCC[CH]C1=O + hydrogen atom, [H]", "bond_dissociation_enthalpy_kcal_per_mol": 92.1}